# Calculated conformers (gas phase, atoms numbered as in the SMILES, hydrogens last, machine-learned potential, ±0.004 eV)

## C[S@](=O)C[C@@H](C#N)CC#N

| conformer | shape | ΔE (eV) |
| --- | --- | --- |
| 1 | C1-S2-C4-C5 168°; S2-C4-C5-C6 156°; C4-C5-C8-C9 -58° | 0.000 |
| 2 | C1-S2-C4-C5 102°; S2-C4-C5-C6 167°; C4-C5-C8-C9 -53° | 0.011 |
| 3 | C1-S2-C4-C5 171°; S2-C4-C5-C6 71°; C4-C5-C8-C9 -55° | 0.018 |
| 4 | C1-S2-C4-C5 177°; S2-C4-C5-C6 162°; C4-C5-C8-C9 174° | 0.041 |
| 5 | C1-S2-C4-C5 173°; S2-C4-C5-C6 71°; C4-C5-C8-C9 177° | 0.084 |

18
C[S@](=O)C[C@@H](C#N)CC#N conformer 1, 0.000 eV
C -0.76 2.41 1.35
S -0.05 0.79 1.65
O 1.42 0.91 1.47
C -0.71 0.02 0.16
C -0.04 -1.34 -0.06
C -0.92 -2.20 -0.87
N -1.62 -2.88 -1.50
C 1.35 -1.23 -0.71
C 1.28 -0.54 -2.00
N 1.19 0.02 -3.01
H -0.36 2.79 0.41
H -0.45 3.05 2.18
H -1.84 2.33 1.32
H -1.79 -0.10 0.31
H -0.54 0.67 -0.70
H 0.09 -1.84 0.90
H 1.99 -0.65 -0.05
H 1.78 -2.22 -0.86

18
C[S@](=O)C[C@@H](C#N)CC#N conformer 2, 0.011 eV
C 0.52 2.23 0.63
S -0.49 1.11 1.60
O 0.42 0.20 2.33
C -1.20 0.13 0.21
C -0.50 -1.22 0.09
C -1.28 -2.08 -0.80
N -1.90 -2.75 -1.51
C 0.96 -1.14 -0.39
C 1.09 -0.36 -1.63
N 1.16 0.30 -2.57
H 1.07 2.84 1.35
H -0.13 2.86 0.03
H 1.22 1.69 -0.00
H -2.25 -0.03 0.46
H -1.14 0.71 -0.71
H -0.47 -1.69 1.07
H 1.36 -2.14 -0.56
H 1.55 -0.66 0.39

18
C[S@](=O)C[C@@H](C#N)CC#N conformer 3, 0.018 eV
C 1.94 -2.24 -0.08
S 0.17 -1.94 -0.07
O -0.33 -2.20 -1.44
C 0.30 -0.14 0.05
C -1.08 0.48 -0.15
C -1.94 0.21 1.02
N -2.60 0.01 1.94
C -1.00 1.99 -0.42
C -0.26 2.69 0.62
N 0.36 3.22 1.44
H 2.38 -1.72 -0.93
H 2.07 -3.32 -0.19
H 2.37 -1.91 0.86
H 0.74 0.14 1.01
H 0.96 0.18 -0.77
H -1.55 0.00 -1.01
H -0.50 2.14 -1.38
H -2.00 2.41 -0.50

18
C[S@](=O)C[C@@H](C#N)CC#N conformer 4, 0.041 eV
C -1.75 -1.93 -1.55
S -0.75 -1.64 -0.09
O -1.67 -1.16 0.97
C 0.10 -0.18 -0.75
C 1.04 0.42 0.30
C 2.01 1.29 -0.38
N 2.73 1.99 -0.95
C 0.26 1.22 1.37
C 1.14 1.67 2.45
N 1.85 2.00 3.29
H -1.10 -2.18 -2.39
H -2.35 -1.04 -1.75
H -2.40 -2.77 -1.32
H -0.65 0.54 -1.07
H 0.67 -0.53 -1.61
H 1.60 -0.37 0.79
H -0.22 2.08 0.91
H -0.52 0.58 1.78

## O=C(N[C@H]1CN[C@H](CCc2cnc[nH]2)[C@H]2C[C@H]21)c1ccccc1

| conformer | shape | ΔE (eV) |
| --- | --- | --- |
| 1 | O1-C2-N3-C4 4°; C2-N3-C4-C5 -45°; N6-C7-C8-C9 46°; C7-C8-C9-C10 52°; C8-C9-C10-C11 103°; hydrogen bond N6-H···O1 2.10 Å; hydrogen bond N14-H···N6 2.20 Å | 0.000 |
| 2 | O1-C2-N3-C4 0°; C2-N3-C4-C5 82°; N6-C7-C8-C9 57°; C7-C8-C9-C10 53°; C8-C9-C10-C11 -116° | 0.086 |
| 3 | O1-C2-N3-C4 -1°; C2-N3-C4-C5 81°; N6-C7-C8-C9 56°; C7-C8-C9-C10 54°; C8-C9-C10-C11 -117° | 0.087 |
| 4 | O1-C2-N3-C4 -6°; C2-N3-C4-C5 78°; N6-C7-C8-C9 56°; C7-C8-C9-C10 61°; C8-C9-C10-C11 -107° | 0.118 |
| 5 | O1-C2-N3-C4 -2°; C2-N3-C4-C5 83°; N6-C7-C8-C9 165°; C7-C8-C9-C10 179°; C8-C9-C10-C11 -117° | 0.140 |

## O=C(N[C@H]1CN[C@H](CCc2cnc[nH]2)[C@@H]2C[C@@H]21)c1ccccc1

| conformer | shape | ΔE (eV) |
| --- | --- | --- |
| 1 | O1-C2-N3-C4 -7°; C2-N3-C4-C5 158°; N6-C7-C8-C9 174°; C7-C8-C9-C10 -179°; C8-C9-C10-C11 106° | 0.000 |
| 2 | O1-C2-N3-C4 -6°; C2-N3-C4-C5 153°; N6-C7-C8-C9 63°; C7-C8-C9-C10 57°; C8-C9-C10-C11 -118° | 0.006 |
| 3 | O1-C2-N3-C4 -4°; C2-N3-C4-C5 79°; N6-C7-C8-C9 68°; C7-C8-C9-C10 -172°; C8-C9-C10-C11 -103° | 0.022 |
| 4 | O1-C2-N3-C4 1°; C2-N3-C4-C5 83°; N6-C7-C8-C9 61°; C7-C8-C9-C10 -180°; C8-C9-C10-C11 -2° | 0.045 |
| 5 | O1-C2-N3-C4 -5°; C2-N3-C4-C5 82°; N6-C7-C8-C9 178°; C7-C8-C9-C10 -57°; C8-C9-C10-C11 -61° | 0.063 |

## O=C(N[C@H]1CN[C@@H](CCc2cnc[nH]2)[C@H]2C[C@H]21)c1ccccc1

| conformer | shape | ΔE (eV) |
| --- | --- | --- |
| 1 | O1-C2-N3-C4 -8°; C2-N3-C4-C5 77°; N6-C7-C8-C9 -50°; C7-C8-C9-C10 -49°; C8-C9-C10-C11 -105°; hydrogen bond N14-H···N6 2.20 Å | 0.000 |
| 2 | O1-C2-N3-C4 0°; C2-N3-C4-C5 80°; N6-C7-C8-C9 -65°; C7-C8-C9-C10 94°; C8-C9-C10-C11 122°; hydrogen bond N14-H···N6 2.01 Å | 0.080 |
| 3 | O1-C2-N3-C4 0°; C2-N3-C4-C5 76°; N6-C7-C8-C9 180°; C7-C8-C9-C10 65°; C8-C9-C10-C11 23° | 0.156 |
| 4 | O1-C2-N3-C4 1°; C2-N3-C4-C5 78°; N6-C7-C8-C9 -66°; C7-C8-C9-C10 -66°; C8-C9-C10-C11 109° | 0.187 |
| 5 | O1-C2-N3-C4 -2°; C2-N3-C4-C5 80°; N6-C7-C8-C9 -65°; C7-C8-C9-C10 -66°; C8-C9-C10-C11 109° | 0.190 |

## CC[C@H]1CN(C(F)(F)F)CCO1

| conformer | shape | ΔE (eV) |
| --- | --- | --- |
| 1 | C1-C2-C3-C4 178°; C4-N5-C6-F7 64°; C2 on C3 equatorial; C6 on N5 equatorial | 0.000 |
| 2 | C1-C2-C3-C4 66°; C4-N5-C6-F7 64°; C2 on C3 equatorial; C6 on N5 equatorial | 0.020 |
| 3 | C1-C2-C3-C4 -61°; C4-N5-C6-F7 -57°; C2 on C3 equatorial; C6 on N5 equatorial | 0.041 |
| 4 | C1-C2-C3-C4 -178°; C4-N5-C6-F7 57°; C2 on C3 axial; C6 on N5 equatorial | 0.095 |
| 5 | C1-C2-C3-C4 68°; C4-N5-C6-F7 57°; C2 on C3 axial; C6 on N5 equatorial | 0.113 |

## O=C(Oc1nnon1)c1ccc(OC(F)(F)F)c(B(O)O)c1

| conformer | shape | ΔE (eV) |
| --- | --- | --- |
| 1 | O1-C2-O3-C4 3°; C2-O3-C4-N5 78°; O1-C2-C9-C10 1°; C11-C12-O13-C14 10°; C12-O13-C14-F15 56° | 0.000 |
| 2 | O1-C2-O3-C4 -3°; C2-O3-C4-N5 -78°; O1-C2-C9-C10 180°; C11-C12-O13-C14 -5°; C12-O13-C14-F15 -59° | 0.012 |
| 3 | O1-C2-O3-C4 3°; C2-O3-C4-N5 77°; O1-C2-C9-C10 1°; C11-C12-O13-C14 -60°; C12-O13-C14-F15 76° | 0.022 |
| 4 | O1-C2-O3-C4 3°; C2-O3-C4-N5 79°; O1-C2-C9-C10 1°; C11-C12-O13-C14 0°; C12-O13-C14-F15 -61° | 0.246 |
| 5 | O1-C2-O3-C4 -129°; C2-O3-C4-N5 -153°; O1-C2-C9-C10 21°; C11-C12-O13-C14 -1°; C12-O13-C14-F15 -180° | 0.482 |